## Electron affinities of radicals, computed (isolated molecules, 298.15 K, machine-learned potential, ±0.5 kcal/mol)

radical: anion; electron affinity (kcal/mol)
CC(=O)C(C)(C)[CH]C(N)=O: CC(=O)C(C)(C)[CH-]C(N)=O; 45.9
CC(=O)CC1CCC=C[C]1C=O: CC(=O)CC1CCC=C[C-]1C=O; 46.9
CC(=O)[CH]CC(=C=O)C1CCC1: CC(=O)[CH-]CC(=C=O)C1CCC1; 48.1
CC(=O)[CH]C1CCC=CC1C=O: CC(=O)[CH-]C1CCC=CC1C=O; 48.9
[CH2]C(=O)CC1CCC=CC1C=O: [CH2-]C(=O)CC1CCC=CC1C=O; 49.8
[CH2]C(=O)CCC(=C=O)C1CCC1: [CH2-]C(=O)CCC(=C=O)C1CCC1; 50.7
[CH2]S(=O)(=O)c1nc[nH]n1: [CH2-]S(=O)(=O)c1nc[nH]n1; 54.4
[CH2]C(=O)C(C)(C)CC(N)=O: [CH2-]C(=O)C(C)(C)CC(N)=O; 57.1
NCC[C](C=O)C=O: NCC[C-](C=O)C=O; 67.5
O=CC=CC(O)[S]: O=CC=CC(O)[S-]; 70.4
CC(=O)C(C)(C)CC([NH])=O: CC(=O)C(C)(C)CC([NH-])=O; 72.5
CS(=O)(=O)C1=N[N]C=N1: CS(=O)(=O)c1nc[n-]n1; 99.8